Conformers of CC(C)(C/C=N\O)N(O)[C@@]1([N+](=O)[O-])O[C@H]1CN (computed, isolated molecules, atoms numbered as in the SMILES, hydrogens last, ±0.4 kJ/mol):

conformer	shape	relative energy (kJ/mol)
1	C1-C2-C4-C5 -67°; C2-C4-C5-N6 102°; C5-N6-O7-H27 178°; C1-C2-N8-O9 -175°; C2-N8-O9-H28 -150°; hydrogen bond O9-H···N17 1.92 Å	0.0
2	C1-C2-C4-C5 -62°; C2-C4-C5-N6 100°; C5-N6-O7-H27 178°; C1-C2-N8-O9 -55°; C2-N8-O9-H28 79°; hydrogen bond O9-H···O12 2.01 Å	2.7
3	C1-C2-C4-C5 58°; C2-C4-C5-N6 103°; C5-N6-O7-H27 178°; C1-C2-N8-O9 -50°; C2-N8-O9-H28 -150°; hydrogen bond O9-H···N17 1.93 Å	6.3
4	C1-C2-C4-C5 -63°; C2-C4-C5-N6 -102°; C5-N6-O7-H27 -178°; C1-C2-N8-O9 -179°; C2-N8-O9-H28 81°; hydrogen bond O9-H···O13 2.01 Å	7.2